**Computed bond lengths and angles (isolated molecules, atoms numbered as in the SMILES, hydrogens last)**

**CCO[C@@H]1COC[C@H](N(C)C)OC1**

bond: length (Å)
C1-C2: 1.509
C2-O3: 1.417
O3-C4: 1.416
C4-C5: 1.519
C5-O6: 1.413
O6-C7: 1.407
C7-C8: 1.538
C8-N9: 1.456
N9-C10: 1.457
N9-C11: 1.456
C8-O12: 1.403
O12-C13: 1.418
C13-C4: 1.522
C1-H14: 1.088
C1-H15: 1.088
C1-H16: 1.089
C2-H17: 1.095
C2-H18: 1.095
C4-H19: 1.095
C5-H20: 1.088
C5-H21: 1.096
C7-H22: 1.095
C7-H23: 1.089
C8-H24: 1.101
C10-H25: 1.085
C10-H26: 1.088
C10-H27: 1.100
C11-H28: 1.088
C11-H29: 1.101
C11-H30: 1.087
C13-H31: 1.090
C13-H32: 1.092

angle: value (degrees)
C1-C2-O3: 108.1
C2-O3-C4: 113.6
O3-C4-C5: 105.8
O3-C4-C13: 110.7
C5-C4-C13: 112.6
C4-C5-O6: 113.6
C5-O6-C7: 113.7
O6-C7-C8: 113.1
C7-C8-N9: 110.0
C7-C8-O12: 113.0
N9-C8-O12: 110.1
C8-N9-C10: 110.4
C8-N9-C11: 111.6
C10-N9-C11: 109.1

**CCO[C@@H]1COC[C@H](N(O)[C@H](O)c2cccc(N)c2)C1**

bond: length (Å)
C1-C2: 1.509
C2-O3: 1.416
O3-C4: 1.413
C4-C5: 1.517
C5-O6: 1.412
O6-C7: 1.413
C7-C8: 1.525
C8-N9: 1.465
N9-O10: 1.448
N9-C11: 1.456
C11-O12: 1.408
C11-C13: 1.518
C13:C14: 1.396
C14:C15: 1.390
C15:C16: 1.389
C16:C17: 1.395
C17-N18: 1.395
C17:C19: 1.398
C8-C20: 1.524
C20-C4: 1.526
C19:C13: 1.388
C1-H21: 1.089
C1-H22: 1.088
C1-H23: 1.088
C2-H24: 1.094
C2-H25: 1.096
C4-H26: 1.097
C5-H27: 1.087
C5-H28: 1.097
C7-H29: 1.098
C7-H30: 1.085
C8-H31: 1.095
O10-H32: 0.962
C11-H33: 1.089
O12-H34: 0.964
C14-H35: 1.080
C15-H36: 1.081
C16-H37: 1.082
N18-H38: 1.006
N18-H39: 1.006
C19-H40: 1.082
C20-H41: 1.089
C20-H42: 1.094

angle: value (degrees)
C1-C2-O3: 108.1
C2-O3-C4: 113.7
O3-C4-C5: 106.7
O3-C4-C20: 112.0
C5-C4-C20: 110.3
C4-C5-O6: 110.6
C5-O6-C7: 111.2
O6-C7-C8: 111.3
C7-C8-N9: 107.9
C7-C8-C20: 109.5
N9-C8-C20: 111.1
C8-N9-O10: 104.5
C8-N9-C11: 114.7
O10-N9-C11: 105.2

**CCO[C@@H]1COC[C@H](OC(=O)NC[C@@H]2CS2)C1**

bond: length (Å)
C1-C2: 1.516
C2-O3: 1.421
O3-C4: 1.414
C4-C5: 1.524
C5-O6: 1.417
O6-C7: 1.413
C7-C8: 1.518
C8-O9: 1.436
O9-C10: 1.351
C10=O11: 1.210
C10-N12: 1.357
N12-C13: 1.444
C13-C14: 1.507
C14-C15: 1.477
C15-S16: 1.816
C8-C17: 1.518
C17-C4: 1.518
S16-C14: 1.817
C1-H18: 1.089
C1-H19: 1.090
C1-H20: 1.088
C2-H21: 1.089
C2-H22: 1.094
C4-H23: 1.096
C5-H24: 1.088
C5-H25: 1.097
C7-H26: 1.097
C7-H27: 1.087
C8-H28: 1.089
N12-H29: 1.005
C13-H30: 1.089
C13-H31: 1.089
C14-H32: 1.083
C15-H33: 1.082
C15-H34: 1.080
C17-H35: 1.089
C17-H36: 1.093

angle: value (degrees)
C1-C2-O3: 112.0
C2-O3-C4: 113.9
O3-C4-C5: 110.3
O3-C4-C17: 108.3
C5-C4-C17: 109.5
C4-C5-O6: 110.9
C5-O6-C7: 111.4
O6-C7-C8: 110.2
C7-C8-O9: 105.9
C7-C8-C17: 110.5
O9-C8-C17: 111.1
C8-O9-C10: 115.3
O9-C10-O11: 124.7
O9-C10-N12: 110.2

**CCO[C@@H]1COC[C@@H](OC)[C@]1(C[C@H](O)CC)C(=O)OCCN**

bond: length (Å)
C1-C2: 1.514
C2-O3: 1.429
O3-C4: 1.414
C4-C5: 1.522
C5-O6: 1.410
O6-C7: 1.413
C7-C8: 1.525
C8-O9: 1.417
O9-C10: 1.410
C8-C11: 1.557
C11-C12: 1.543
C12-C13: 1.531
C13-O14: 1.428
C13-C15: 1.522
C15-C16: 1.522
C11-C17: 1.525
C17=O18: 1.209
C17-O19: 1.336
O19-C20: 1.440
C20-C21: 1.518
C21-N22: 1.456
C11-C4: 1.552
C1-H23: 1.089
C1-H24: 1.090
C1-H25: 1.089
C2-H26: 1.093
C2-H27: 1.092
C4-H28: 1.096
C5-H29: 1.089
C5-H30: 1.096
C7-H31: 1.090
C7-H32: 1.088
C8-H33: 1.095
C10-H34: 1.095
C10-H35: 1.091
C10-H36: 1.087
C12-H37: 1.090
C12-H38: 1.089
C13-H39: 1.089
O14-H40: 0.961
C15-H41: 1.094
C15-H42: 1.092
C16-H43: 1.091
C16-H44: 1.089
C16-H45: 1.087
C20-H46: 1.088
C20-H47: 1.088
C21-H48: 1.090
C21-H49: 1.091
N22-H50: 1.012
N22-H51: 1.014

angle: value (degrees)
C1-C2-O3: 111.1
C2-O3-C4: 114.7
O3-C4-C5: 110.1
O3-C4-C11: 109.0
C5-C4-C11: 112.9
C4-C5-O6: 110.9
C5-O6-C7: 109.6
O6-C7-C8: 112.4
C7-C8-O9: 111.6
C7-C8-C11: 113.4
O9-C8-C11: 106.4
C8-O9-C10: 113.9
C8-C11-C12: 113.3
C8-C11-C17: 109.1